Conformers, computed (isolated molecules, atoms numbered as in the SMILES, hydrogens last, from a machine-learned potential, ±0.1 kcal/mol):

Oc1[nH]c(N[C@@H]2CO2)cc1C(F)(F)F:

{"conformer": "1", "shape": "H15-O1-C2-N3 179°; N3-C4-N5-C6 65°; C4-N5-C6-C7 13°; C9-C10-C11-F12 -178°", "relative_energy_kcal_per_mol": 0.00}
{"conformer": "2", "shape": "H15-O1-C2-N3 178°; N3-C4-N5-C6 -62°; C4-N5-C6-C7 148°; C9-C10-C11-F12 -175°", "relative_energy_kcal_per_mol": 0.77}
{"conformer": "3", "shape": "H15-O1-C2-N3 -179°; N3-C4-N5-C6 -146°; C4-N5-C6-C7 -98°; C9-C10-C11-F12 59°", "relative_energy_kcal_per_mol": 2.12}
{"conformer": "4", "shape": "H15-O1-C2-N3 -179°; N3-C4-N5-C6 178°; C4-N5-C6-C7 159°; C9-C10-C11-F12 177°", "relative_energy_kcal_per_mol": 3.58}

C=C[C@@H](C[C@H](C=C)S(C)(=O)=O)C(=O)O:

{"conformer": "1", "shape": "C1-C2-C3-C4 97°; C2-C3-C4-C5 41°; C3-C4-C5-C6 -171°; C4-C5-C6-C7 -8°; C4-C5-S8-C9 62°", "relative_energy_kcal_per_mol": 0.00}
{"conformer": "2", "shape": "C1-C2-C3-C4 99°; C2-C3-C4-C5 42°; C3-C4-C5-C6 -173°; C4-C5-C6-C7 139°; C4-C5-S8-C9 64°", "relative_energy_kcal_per_mol": 1.08}
{"conformer": "3", "shape": "C1-C2-C3-C4 111°; C2-C3-C4-C5 -64°; C3-C4-C5-C6 -64°; C4-C5-C6-C7 -37°; C4-C5-S8-C9 178°", "relative_energy_kcal_per_mol": 1.27}
{"conformer": "4", "shape": "C1-C2-C3-C4 108°; C2-C3-C4-C5 -69°; C3-C4-C5-C6 -72°; C4-C5-C6-C7 -12°; C4-C5-S8-C9 -70°", "relative_energy_kcal_per_mol": 1.45}
{"conformer": "5", "shape": "C1-C2-C3-C4 121°; C2-C3-C4-C5 -175°; C3-C4-C5-C6 -75°; C4-C5-C6-C7 -56°; C4-C5-S8-C9 179°", "relative_energy_kcal_per_mol": 2.02}